Reaction enthalpies from bond strengths, calculated (gas phase, 298.15 K, bond dissociation enthalpies in kJ/mol, machine-learned potential, ±2 kJ/mol)

CC(=O)CN=CCC(=O)O + ClCl → O=C(O)CC=NCC(=O)CCl + Cl: ΔH -100.9 kJ/mol
  broken: C-H in CC(=O)CN=CCC(=O)O 402.1, Cl-Cl in ClCl 242.0
  formed: C-Cl in O=C(O)CC=NCC(=O)CCl 313.9, H-Cl in Cl 431.1

COCC#CCC(=O)O + C → COCC#CCC(=O)OC + [H][H]: ΔH 93.9 kJ/mol
  broken: O-H in COCC#CCC(=O)O 459.1, C-H in C 438.0
  formed: O-C in COCC#CCC(=O)OC 367.8, H-H in [H][H] 435.4

CC(C)(C)C1CC(O)CO1 + Br → CC(C)(C)C1CC(Br)CO1 + O: ΔH -23.5 kJ/mol
  broken: C-O in CC(C)(C)C1CC(O)CO1 396.9, Br-H in Br 364.7
  formed: C-Br in CC(C)(C)C1CC(Br)CO1 288.7, O-H in O 496.4